**Heats of reaction (calculated, isolated molecules, 298.15 K, ±0.6 kcal/mol)**

reaction: type, ΔH (kcal/mol)
Nc1nccnc1Cl + chlorine (ClCl) = Nc1nc(Cl)cnc1Cl + hydrogen chloride (Cl): chlorination of the aromatic ring, -29.5
Nc1nccnc1Cl + chlorine (ClCl) = Nc1ncc(Cl)nc1Cl + hydrogen chloride (Cl): chlorination of the aromatic ring, -28.5
Nc1nccnc1Cl + nitric acid (O[N+](=O)[O-]) = Nc1ncc([N+](=O)[O-])nc1Cl + water (O): nitration of the aromatic ring with nitric acid, -27.2
Nc1nccnc1Cl + nitric acid (O[N+](=O)[O-]) = Nc1nc([N+](=O)[O-])cnc1Cl + water (O): nitration of the aromatic ring with nitric acid, -26.5
Nc1ncn[nH]1 + nitric acid (O[N+](=O)[O-]) = Nc1nc([N+](=O)[O-])n[nH]1 + water (O): nitration of the aromatic ring with nitric acid, -22.7
Nc1ncn[nH]1 + chlorine (ClCl) = Nc1nc(Cl)n[nH]1 + hydrogen chloride (Cl): chlorination of the aromatic ring, -27.1
Nc1ncnc(NO)n1 + nitric acid (O[N+](=O)[O-]) = Nc1nc(NO)nc([N+](=O)[O-])n1 + water (O): nitration of the aromatic ring with nitric acid, -24.4
Nc1ncnc(NO)n1 + chlorine (ClCl) = Nc1nc(Cl)nc(NO)n1 + hydrogen chloride (Cl): chlorination of the aromatic ring, -30.6
Nc1ncncc1NO + chlorine (ClCl) = Nc1nc(Cl)ncc1NO + hydrogen chloride (Cl): chlorination of the aromatic ring, -30.5
Nc1ncncc1NO + nitric acid (O[N+](=O)[O-]) = Nc1ncnc([N+](=O)[O-])c1NO + water (O): nitration of the aromatic ring with nitric acid, -26.7
Nc1ncncc1NO + chlorine (ClCl) = Nc1ncnc(Cl)c1NO + hydrogen chloride (Cl): chlorination of the aromatic ring, -30.8
Nc1ncncc1NO + nitric acid (O[N+](=O)[O-]) = Nc1nc([N+](=O)[O-])ncc1NO + water (O): nitration of the aromatic ring with nitric acid, -26.4
Nc1ncnn1C(F)F + nitric acid (O[N+](=O)[O-]) = Nc1nc([N+](=O)[O-])nn1C(F)F + water (O): nitration of the aromatic ring with nitric acid, -21.5
Nc1ncnn1C(F)F + chlorine (ClCl) = Nc1nc(Cl)nn1C(F)F + hydrogen chloride (Cl): chlorination of the aromatic ring, -26.7
Nc1ncnn1C(F)F + chlorine (ClCl) = Nc1ncnn1C(F)(F)Cl + hydrogen chloride (Cl): chlorination of a saturated carbon, -23.4
Nc1ncon1 + chlorine (ClCl) = Nc1noc(Cl)n1 + hydrogen chloride (Cl): chlorination of the aromatic ring, -25.6
Nc1ncon1 + nitric acid (O[N+](=O)[O-]) = Nc1noc([N+](=O)[O-])n1 + water (O): nitration of the aromatic ring with nitric acid, -16.0